# Reaction energies, computed (gas phase, 298.15 K, machine-learned potential, ±0.6 kcal/mol)

| reaction | heat of reaction (kcal/mol) | Gibbs energy of reaction (kcal/mol) |
| --- | --- | --- |
| CC(=O)C(O)CCO + [H][H] (hydrogen) -> CC(O)C(O)CCO | -13.8 | -4.0 |
| CC(=O)C(O)CCO -> C=CC(O)C(C)=O + O (water) | 11.2 | -0.2 |
| CC(=O)C(O)CCO + ClCl (chlorine) -> O=C(CCl)C(O)CCO + Cl (hydrogen chloride) | -22.2 | -21.8 |
| CC(=O)C(O)CCO + CN (methylamine) -> CN=C(C)C(O)CCO + O (water) | -2.4 | -1.3 |
| CC(C)(C)NC(=O)O + CO (methanol) -> COC(=O)NC(C)(C)C + O (water) | -4.0 | -2.9 |
| CC(C)(C)NC(=O)O + C (methane) -> CC (ethane) + CC(C)NC(=O)O | 5.0 | 3.5 |
| CC(C)(C)NC(=O)O + ClCl (chlorine) -> CC(C)(CCl)NC(=O)O + Cl (hydrogen chloride) | -28.7 | -27.9 |
| CC(C)(C)NC(=O)O + CN (methylamine) -> CNC(=O)NC(C)(C)C + O (water) | -2.8 | -1.7 |
| CCN(O)c1nnsn1 + C (methane) -> CC (ethane) + CN(O)c1nnsn1 | 4.5 | 3.4 |
| CCN(O)c1nnsn1 + ClCl (chlorine) -> CC(Cl)N(O)c1nnsn1 + Cl (hydrogen chloride) | -32.6 | -31.7 |
| CCN(O)c1nnsn1 + ClCl (chlorine) -> ON(CCCl)c1nnsn1 + Cl (hydrogen chloride) | -27.2 | -26.8 |
| O=C1NC(=O)C(S)N1 + ClCl (chlorine) -> O=C1NC(=O)C(S)(Cl)N1 + Cl (hydrogen chloride) | -26.8 | -26.3 |
| CSCCCCC1CC1 + ClCl (chlorine) -> CSCCCCC1CC1Cl + Cl (hydrogen chloride) | -28.8 | -28.0 |
| CSCCCCC1CC1 + ClCl (chlorine) -> CSCC(Cl)CCC1CC1 + Cl (hydrogen chloride) | -31.7 | -30.8 |
| CSCCCCC1CC1 + OO (hydrogen peroxide) -> CS(=O)CCCCC1CC1 + O (water) | -52.7 | -50.9 |
| CSCCCCC1CC1 + C (methane) -> CC1CC1 (methylcyclopropane) + CCCCSC | 3.0 | 0.2 |
| O=[N+]([O-])c1snnc1F + 3 [H][H] (hydrogen) -> Nc1snnc1F + 2 O (water) | -120.3 | -117.1 |